# Acidities of N#CC1C2CCCNC12 (computed, isolated molecules, 298.15 K, ±2 kJ/mol)

{"ion_formed": "N#C[C-]1C2CCCNC12", "atom": "C", "deprotonation_enthalpy_kj_per_mol": 1561}